## Deprotonation enthalpy by substituent (calculated, gas phase, 298.15 K, ±0.02 eV)

| substituent | molecule | product | deprotonation enthalpy (eV) |
| --- | --- | --- | --- |
| methoxymethyl | COCNC(COC)C(=O)O | COCN[C-](COC)C(=O)O | 15.569 |
| H | COCNCC(=O)O | COCN[CH-]C(=O)O | 15.831 |
| aminomethyl | COCNC(CN)C(=O)O | COCN[C-](CN)C(=O)O | 15.909 |
| cyanomethyl | COCNC(CC#N)C(=O)O | COCN[C-](CC#N)C(=O)O | 15.411 |
| 4-cyanophenyl | COCNC(C(=O)O)c1ccc(C#N)cc1 | COCN[C-](C(=O)O)c1ccc(C#N)cc1 | 14.561 |
| 2-furyl | COCNC(C(=O)O)c1ccco1 | COCN[C-](C(=O)O)c1ccco1 | 15.077 |